Bonds broken and formed (calculated, gas phase, 298.15 K, bond dissociation enthalpies in kJ/mol, from a machine-learned potential, ±1.9 kJ/mol)

CSCC=NCBr + hydrogen chloride (Cl) → ClCC=NCBr + methanethiol (CS); broken C-S in CSCC=NCBr 263, Cl-H in hydrogen chloride (Cl) 431; formed C-Cl in ClCC=NCBr 297, S-H in methanethiol (CS) 360; ΔH 694 - 657 = 37 kJ/mol